Calculated bonds broken and formed (isolated molecules, 298.15 K, bond dissociation enthalpies in kcal/mol, machine-learned potential, ±0.5 kcal/mol):

COC(=O)c1cccc(NCC(N)=O)c1 + C → COC(=O)c1cccc(C)c1 + NCC(N)=O
Broken: C-N in COC(=O)c1cccc(NCC(N)=O)c1 100.6, C-H in C 104.7
Formed: C-C in COC(=O)c1cccc(C)c1 103.6, N-H in NCC(N)=O 99.6
ΔH = 205.3 - 203.2 = 2.1 kcal/mol

C1CCC2COCCNC2SC1 + ClCl → ClC1CCC2COCCNC2SC1 + Cl
Broken: C-H in C1CCC2COCCNC2SC1 97.8, Cl-Cl in ClCl 57.8
Formed: C-Cl in ClC1CCC2COCCNC2SC1 83.8, H-Cl in Cl 103.0
ΔH = 155.6 - 186.8 = -31.2 kcal/mol

COCC=CC1CC1C(F)F + C → CC1CC1C(F)F + C=CCOC
Broken: C-C in COCC=CC1CC1C(F)F 110.7, C-H in C 104.7
Formed: C-C in CC1CC1C(F)F 99.4, C-H in C=CCOC 111.3
ΔH = 215.4 - 210.7 = 4.7 kcal/mol

ON=CF + C → CC=NO + F
Broken: C-F in ON=CF 119.5, C-H in C 104.7
Formed: C-C in CC=NO 98.0, F-H in F 136.3
ΔH = 224.2 - 234.3 = -10.1 kcal/mol

OCC(Cl)c1cccs1 + C → CC(Cl)c1cccs1 + CO
Broken: C-C in OCC(Cl)c1cccs1 73.2, C-H in C 104.7
Formed: C-C in CC(Cl)c1cccs1 75.1, C-H in CO 96.0
ΔH = 177.9 - 171.1 = 6.8 kcal/mol